Computed conformers (isolated molecules, atoms numbered as in the SMILES, hydrogens last, machine-learned potential, ±0.1 kcal/mol)

Cc1cc(F)c(C#N)c(C/C=C\C(C)C)c1

conformer	shape	ΔE (kcal/mol)
1	C6-C9-C10-C11 81°; C9-C10-C11-C12 -127°; C11-C12-C13-C14 -104°	0.00
2	C6-C9-C10-C11 -89°; C9-C10-C11-C12 122°; C11-C12-C13-C14 110°	0.01
3	C6-C9-C10-C11 -78°; C9-C10-C11-C12 -94°; C11-C12-C13-C14 -129°	0.78
4	C6-C9-C10-C11 -80°; C9-C10-C11-C12 -103°; C11-C12-C13-C14 -125°	0.78
5	C6-C9-C10-C11 -133°; C9-C10-C11-C12 -113°; C11-C12-C13-C14 -111°	1.08

CC(=O)CNC(=O)c1cccc(Cl)c1

conformer	shape	ΔE (kcal/mol)
1	C1-C2-C4-N5 -178°; C2-C4-N5-C6 -174°; C4-N5-C6-O7 -2°; N5-C6-C8-C9 17°	0.00
2	C1-C2-C4-N5 177°; C2-C4-N5-C6 174°; C4-N5-C6-O7 2°; N5-C6-C8-C9 163°	0.04
3	C1-C2-C4-N5 -179°; C2-C4-N5-C6 -178°; C4-N5-C6-O7 -1°; N5-C6-C8-C9 13°	0.05
4	C1-C2-C4-N5 164°; C2-C4-N5-C6 -78°; C4-N5-C6-O7 -12°; N5-C6-C8-C9 -163°	1.54
5	C1-C2-C4-N5 27°; C2-C4-N5-C6 -92°; C4-N5-C6-O7 3°; N5-C6-C8-C9 158°	2.64